Conformers of C1CN[C@H]2CSC[C@@H]3CCN[C@@]32C1, calculated (isolated molecules, atoms numbered as in the SMILES, hydrogens last, machine-learned potential, ±0.4 kJ/mol):

conformer	shape	ΔE (kJ/mol)
1	C5 on C4 equatorial; N11 on C12 equatorial; C8 on C12 axial; N3 on C4 axial; C9 on C8 equatorial; N11 on C12 axial; C13 on C12 equatorial	0.00
2	differs in other angles	8.19
3	C5 on C4 equatorial; N11 on C12 equatorial; C8 on C12 axial; N3 on C4 axial; C9 on C8 equatorial; N11 on C12 axial; C13 on C12 equatorial	13.60
4	differs in other angles	28.93